# Computed conformers of C#C[C@@]1(C)CCC[C@@H](O)[C@H]1S(=O)(=O)NCC (gas phase, atoms numbered as in the SMILES, hydrogens last, ±0.4 kJ/mol)

| conformer | shape | energy above the lowest (kJ/mol) |
| --- | --- | --- |
| 1 | C7-C8-O9-H28 163°; C8-C10-S11-O12 -53°; C10-S11-N14-C15 109°; S11-N14-C15-C16 -171°; C2 on C3 axial; C4 on C3 equatorial; O9 on C8 axial; S11 on C10 equatorial | 0.0 |
| 2 | C7-C8-O9-H28 155°; C8-C10-S11-O12 -169°; C10-S11-N14-C15 105°; S11-N14-C15-C16 -170°; C2 on C3 axial; C4 on C3 equatorial; O9 on C8 axial; S11 on C10 equatorial; hydrogen bond O9-H···O13 1.97 Å | 0.5 |
| 3 | C7-C8-O9-H28 160°; C8-C10-S11-O12 -173°; C10-S11-N14-C15 -65°; S11-N14-C15-C16 -157°; C2 on C3 axial; C4 on C3 equatorial; O9 on C8 axial; S11 on C10 equatorial; hydrogen bond O9-H···O13 1.95 Å | 1.3 |
| 4 | C7-C8-O9-H28 168°; C8-C10-S11-O12 180°; C10-S11-N14-C15 -104°; S11-N14-C15-C16 76°; C2 on C3 axial; C4 on C3 equatorial; O9 on C8 axial; S11 on C10 equatorial; hydrogen bond O9-H···O13 1.94 Å | 1.4 |